Conformers (calculated, isolated molecules, atoms numbered as in the SMILES, hydrogens last, ±0.1 kcal/mol):

COCC(COC)OC(C)=O

conformer,shape,energy above the lowest (kcal/mol)
1,C1-O2-C3-C4 180°; O2-C3-C4-C5 -56°; C3-C4-C5-O6 -63°; C4-C5-O6-C7 177°; C3-C4-O8-C9 80°,0.00
2,C1-O2-C3-C4 178°; O2-C3-C4-C5 51°; C3-C4-C5-O6 167°; C4-C5-O6-C7 176°; C3-C4-O8-C9 -83°,0.21
3,C1-O2-C3-C4 179°; O2-C3-C4-C5 168°; C3-C4-C5-O6 -70°; C4-C5-O6-C7 -82°; C3-C4-O8-C9 153°,0.74
4,C1-O2-C3-C4 178°; O2-C3-C4-C5 167°; C3-C4-C5-O6 44°; C4-C5-O6-C7 81°; C3-C4-O8-C9 154°,1.03
5,C1-O2-C3-C4 92°; O2-C3-C4-C5 53°; C3-C4-C5-O6 64°; C4-C5-O6-C7 -178°; C3-C4-O8-C9 -153°,1.25

COC[C@@H](COc1ccccc1)OC(C)=O

conformer,shape,energy above the lowest (kcal/mol)
1,C1-O2-C3-C4 175°; O2-C3-C4-C5 62°; C3-C4-C5-O6 -174°; C4-C5-O6-C7 -179°; C5-O6-C7-C8 -2°,0.00
2,C1-O2-C3-C4 177°; O2-C3-C4-C5 66°; C3-C4-C5-O6 -167°; C4-C5-O6-C7 78°; C5-O6-C7-C8 2°,0.15
3,C1-O2-C3-C4 -78°; O2-C3-C4-C5 -176°; C3-C4-C5-O6 -65°; C4-C5-O6-C7 -179°; C5-O6-C7-C8 0°,0.23
4,C1-O2-C3-C4 -177°; O2-C3-C4-C5 -49°; C3-C4-C5-O6 -170°; C4-C5-O6-C7 76°; C5-O6-C7-C8 -174°,0.85
5,C1-O2-C3-C4 79°; O2-C3-C4-C5 158°; C3-C4-C5-O6 53°; C4-C5-O6-C7 180°; C5-O6-C7-C8 -179°,1.28

COC[C@@H](C[Si](C)(C)C)OC(C)=O

conformer,shape,energy above the lowest (kcal/mol)
1,C1-O2-C3-C4 -77°; O2-C3-C4-C5 -177°; C3-C4-C5-Si6 175°; C4-C5-Si6-C7 161°; C3-C4-O10-C11 98°,0.00
2,C1-O2-C3-C4 179°; O2-C3-C4-C5 63°; C3-C4-C5-Si6 176°; C4-C5-Si6-C7 39°; C3-C4-O10-C11 86°,0.55
3,C1-O2-C3-C4 -179°; O2-C3-C4-C5 -47°; C3-C4-C5-Si6 -63°; C4-C5-Si6-C7 77°; C3-C4-O10-C11 155°,0.64
4,C1-O2-C3-C4 -178°; O2-C3-C4-C5 -48°; C3-C4-C5-Si6 -62°; C4-C5-Si6-C7 -44°; C3-C4-O10-C11 80°,0.73
5,C1-O2-C3-C4 -77°; O2-C3-C4-C5 -41°; C3-C4-C5-Si6 -65°; C4-C5-Si6-C7 80°; C3-C4-O10-C11 153°,1.28

COC[C@@H](Cc1ccc(N)cc1)OC(C)=O

conformer,shape,energy above the lowest (kcal/mol)
1,C1-O2-C3-C4 178°; O2-C3-C4-C5 -51°; C3-C4-C5-C6 -62°; C4-C5-C6-C7 98°; C8-C9-N10-H27 -27°,0.00
2,C1-O2-C3-C4 179°; O2-C3-C4-C5 -51°; C3-C4-C5-C6 -59°; C4-C5-C6-C7 98°; C8-C9-N10-H27 156°,0.10
3,C1-O2-C3-C4 -180°; O2-C3-C4-C5 170°; C3-C4-C5-C6 -72°; C4-C5-C6-C7 106°; C8-C9-N10-H27 -27°,0.59
4,C1-O2-C3-C4 174°; O2-C3-C4-C5 167°; C3-C4-C5-C6 51°; C4-C5-C6-C7 78°; C8-C9-N10-H27 27°,1.35

COC[C@@H](F)OC(C)=O

conformer,shape,energy above the lowest (kcal/mol)
1,C1-O2-C3-C4 -175°; O2-C3-C4-F5 69°; C3-C4-O6-C7 159°; C4-O6-C7-C8 177°,0.00
2,C1-O2-C3-C4 -86°; O2-C3-C4-F5 68°; C3-C4-O6-C7 159°; C4-O6-C7-C8 177°,0.13
3,C1-O2-C3-C4 -76°; O2-C3-C4-F5 -176°; C3-C4-O6-C7 109°; C4-O6-C7-C8 180°,0.40
4,C1-O2-C3-C4 80°; O2-C3-C4-F5 64°; C3-C4-O6-C7 160°; C4-O6-C7-C8 176°,0.93
5,C1-O2-C3-C4 -180°; O2-C3-C4-F5 69°; C3-C4-O6-C7 93°; C4-O6-C7-C8 175°,1.02

COC[C@@H](OC(C)=O)C(=O)OC

conformer,shape,energy above the lowest (kcal/mol)
1,C1-O2-C3-C4 -179°; O2-C3-C4-O5 -70°; C3-C4-O5-C6 -165°; C4-O5-C6-C7 -172°; C3-C4-C9-O10 -118°,0.00
2,C1-O2-C3-C4 -179°; O2-C3-C4-O5 69°; C3-C4-O5-C6 -169°; C4-O5-C6-C7 -180°; C3-C4-C9-O10 72°,0.66
3,C1-O2-C3-C4 77°; O2-C3-C4-O5 -77°; C3-C4-O5-C6 -170°; C4-O5-C6-C7 -177°; C3-C4-C9-O10 73°,0.73
4,C1-O2-C3-C4 79°; O2-C3-C4-O5 67°; C3-C4-O5-C6 -168°; C4-O5-C6-C7 -180°; C3-C4-C9-O10 72°,1.23
5,C1-O2-C3-C4 -179°; O2-C3-C4-O5 60°; C3-C4-O5-C6 72°; C4-O5-C6-C7 -178°; C3-C4-C9-O10 24°,1.46